**Computed isomers (isolated molecules, 298.15 K)**

C7H11NO2 (±0.8 kJ/mol):

isomer,enthalpy above the lowest of these (kJ/mol)
C=C(C)/C=N/COC(C)=O,0
C=C(C)/C=N\COC(C)=O,27

C12H14N2O3 (±1.1 kJ/mol):

isomer,enthalpy above the lowest of these (kJ/mol)
Nc1ccc([C@H]2C(=O)NC(=O)[C@@H]2CCO)cc1,0
Nc1ccc([C@H]2C(=O)NC(=O)[C@H]2CCO)cc1,7

C3H6ClNO (±1.2 kJ/mol):

isomer,enthalpy above the lowest of these (kJ/mol)
CC(=O)NCCl,0
NCCC(=O)Cl,28
N=C(O)CCCl,29
O/C=N/CCCl,65
OC/N=C/CCl,112
NCO/C=C\Cl,141
COC/N=C\Cl,145
C/[N+]([O-])=C/CCl,245

C12H22N2O (±3 kJ/mol):

isomer,enthalpy above the lowest of these (kJ/mol)
CC(=O)N[C@H]1CCCC[C@@H]2NCCC[C@@H]21,0
CC(=O)N[C@]12CCCCCN[C@@H]1CCC2,11
C1CC[C@H]2NCO[C@H]3CCCN[C@@]23CC1,84
C1CC[C@H]2N[C@H]3CCNC[C@H]3C[C@@H]2OC1,91
C1CCN[C@]23NCCCO[C@H]2C[C@@H]3CC1,179
CN[C@]12CCCC[C@@]13CN[C@H]3COCC2,189
CN(C)[C@H]1C[C@@H]1O[C@]12CCC[C@H]1CCN2,211
O/N=C/[C@H]1CCC[C@H]2CCCCNC[C@@H]21,217
NC[C@]1(/C=C/[C@H]2CN2)CCCCC[C@H]1O,227

C7H10O2 (±0.8 kJ/mol):

isomer,enthalpy above the lowest of these (kJ/mol)
O=C(/C=C/C1CC1)CO,0
O=C(/C=C\C1CC1)CO,6

C16H32BrNO3Si2 (±1.4 kJ/mol):

isomer,enthalpy above the lowest of these (kJ/mol)
C[Si](C)(C)ON[C@]1(Br)C[C@@H]2C[C@H]([Si](C)(C)C)[C@H](C=O)C[C@@]2(O)C1,0
C[Si](C)(C)ON[C@]1(Br)C[C@@H]2C[C@H]([Si](C)(C)C)[C@@H](C=O)C[C@]2(O)C1,3
C[Si](C)(C)ON[C@]1(Br)C[C@@H]2C[C@H]([Si](C)(C)C)[C@H](C=O)C[C@]2(O)C1,5
C[Si](C)(C)ON[C@]1(Br)C[C@H]2C[C@H]([Si](C)(C)C)[C@@H](C=O)C[C@]2(O)C1,10

C7H12O (±0.8 kJ/mol):

isomer,enthalpy above the lowest of these (kJ/mol)
C=C(C)/C=C/CCO,0
C=C(C)/C=C\CCO,16

C6H11NO3 (±1.9 kJ/mol):

isomer,enthalpy above the lowest of these (kJ/mol)
CCOC(=N)CCC(=O)O,0
CCC(=N)OCCC(=O)O,2
CC(=O)CCN(C=O)CO,28
CC(=O)CNCOC(C)=O,30
CCOC(=N)COC(C)=O,38
CC(=O)CCC(=N)OCO,51
COC(=O)CNCC(C)=O,60
COCN(C=O)CC(C)=O,84
CC(=O)CCNOC(C)=O,152
COCCC(=N)OCC=O,165
O=CN(CCO)C[C@H]1CO1,178
COCOC(=N)C[C@H]1CO1,238